**Computed bond dissociation enthalpy by substituent (isolated molecules, 298.15 K, from a machine-learned potential, ±2 kJ/mol)**

substituent,molecule,product,bond dissociation enthalpy (kJ/mol)
phenyl,C=Cc1cccc(-c2ccccc2)c1,C=Cc1[c]ccc(-c2ccccc2)c1 + [H],471
4-(trifluoromethyl)phenyl,C=Cc1cccc(-c2ccc(C(F)(F)F)cc2)c1,C=Cc1[c]ccc(-c2ccc(C(F)(F)F)cc2)c1 + [H],471
methylsulfonyl,C=Cc1cccc(S(C)(=O)=O)c1,C=Cc1[c]ccc(S(C)(=O)=O)c1 + [H],471
trifluoromethyl,C=Cc1cccc(C(F)(F)F)c1,C=Cc1[c]ccc(C(F)(F)F)c1 + [H],471
hydroxy,C=Cc1cccc(O)c1,C=Cc1[c]ccc(O)c1 + [H],477

substituent,molecule,product,bond dissociation enthalpy (kJ/mol)
silyl,COC(O)([SiH3])CCC(=O)O,COC(O)([SiH3])[CH]CC(=O)O + [H],410
ethynyl,C#CC(O)(CCC(=O)O)OC,C#CC(O)([CH]CC(=O)O)OC + [H],410
methylthio,COC(O)(CCC(=O)O)SC,COC(O)([CH]CC(=O)O)SC + [H],416
4-fluorophenyl,COC(O)(CCC(=O)O)c1ccc(F)cc1,COC(O)([CH]CC(=O)O)c1ccc(F)cc1 + [H],417
H,COC(O)CCC(=O)O,COC(O)[CH]CC(=O)O + [H],418

substituent,molecule,product,bond dissociation enthalpy (kJ/mol)
isopropyl,COc1ccc2c(C(C)C)c[nH]c2c1,COc1[c]c2[nH]cc(C(C)C)c2cc1 + [H],475
ethyl,CCc1c[nH]c2cc(OC)ccc12,CCc1c[nH]c2[c]c(OC)ccc12 + [H],475
carbamoyl,COc1ccc2c(C(N)=O)c[nH]c2c1,COc1[c]c2[nH]cc(C(N)=O)c2cc1 + [H],477
methoxycarbonyl,COC(=O)c1c[nH]c2cc(OC)ccc12,COC(=O)c1c[nH]c2[c]c(OC)ccc12 + [H],477
acetoxy,COc1ccc2c(OC(C)=O)c[nH]c2c1,COc1[c]c2[nH]cc(OC(C)=O)c2cc1 + [H],477